**Bond lengths and angles (calculated, isolated molecules, atoms numbered as in the SMILES, hydrogens last)**

S=C(NS)NCCl

{"bond": "S1=C2", "length_angstrom": 1.659}
{"bond": "C2-N3", "length_angstrom": 1.374}
{"bond": "N3-S4", "length_angstrom": 1.681}
{"bond": "C2-N5", "length_angstrom": 1.339}
{"bond": "N5-C6", "length_angstrom": 1.441}
{"bond": "C6-Cl7", "length_angstrom": 1.774}

{"angle": "S1-C2-N3", "value_degrees": 120.3}
{"angle": "S1-C2-N5", "value_degrees": 123.7}
{"angle": "N3-C2-N5", "value_degrees": 116.0}
{"angle": "C2-N3-S4", "value_degrees": 126.1}
{"angle": "C2-N5-C6", "value_degrees": 120.9}
{"angle": "N5-C6-Cl7", "value_degrees": 108.1}

Cc1ccc(/C=C\C(=O)CBr)cc1

{"bond": "C1-C2", "length_angstrom": 1.501}
{"bond": "C2:C3", "length_angstrom": 1.396}
{"bond": "C3:C4", "length_angstrom": 1.388}
{"bond": "C4:C5", "length_angstrom": 1.397}
{"bond": "C5-C6", "length_angstrom": 1.469}
{"bond": "C6=C7", "length_angstrom": 1.340}
{"bond": "C7-C8", "length_angstrom": 1.489}
{"bond": "C8=O9", "length_angstrom": 1.212}
{"bond": "C8-C10", "length_angstrom": 1.514}
{"bond": "C10-Br11", "length_angstrom": 1.947}
{"bond": "C5:C12", "length_angstrom": 1.397}
{"bond": "C12:C13", "length_angstrom": 1.389}
{"bond": "C13:C2", "length_angstrom": 1.394}

{"angle": "C1-C2-C3", "value_degrees": 120.8}
{"angle": "C1-C2-C13", "value_degrees": 121.0}
{"angle": "C3-C2-C13", "value_degrees": 118.1}
{"angle": "C2-C3-C4", "value_degrees": 121.1}
{"angle": "C3-C4-C5", "value_degrees": 120.7}
{"angle": "C4-C5-C6", "value_degrees": 120.0}
{"angle": "C4-C5-C12", "value_degrees": 118.3}
{"angle": "C6-C5-C12", "value_degrees": 121.6}
{"angle": "C5-C6-C7", "value_degrees": 126.4}
{"angle": "C6-C7-C8", "value_degrees": 126.1}
{"angle": "C7-C8-O9", "value_degrees": 121.1}
{"angle": "C7-C8-C10", "value_degrees": 118.5}
{"angle": "O9-C8-C10", "value_degrees": 120.2}
{"angle": "C8-C10-Br11", "value_degrees": 107.1}

c1cnc2c(c1)NCCCC2

{"bond": "C1:C2", "length_angstrom": 1.386}
{"bond": "C2:N3", "length_angstrom": 1.335}
{"bond": "N3:C4", "length_angstrom": 1.336}
{"bond": "C4:C5", "length_angstrom": 1.407}
{"bond": "C5:C6", "length_angstrom": 1.391}
{"bond": "C5-N7", "length_angstrom": 1.406}
{"bond": "N7-C8", "length_angstrom": 1.468}
{"bond": "C8-C9", "length_angstrom": 1.518}
{"bond": "C9-C10", "length_angstrom": 1.521}
{"bond": "C10-C11", "length_angstrom": 1.529}
{"bond": "C6:C1", "length_angstrom": 1.387}
{"bond": "C11-C4", "length_angstrom": 1.502}

{"angle": "C2-C1-C6", "value_degrees": 118.2}
{"angle": "C1-C2-N3", "value_degrees": 123.1}
{"angle": "C2-N3-C4", "value_degrees": 119.0}
{"angle": "N3-C4-C5", "value_degrees": 122.0}
{"angle": "N3-C4-C11", "value_degrees": 116.4}
{"angle": "C5-C4-C11", "value_degrees": 121.6}
{"angle": "C4-C5-C6", "value_degrees": 118.1}
{"angle": "C4-C5-N7", "value_degrees": 120.8}
{"angle": "C6-C5-N7", "value_degrees": 121.0}
{"angle": "C5-C6-C1", "value_degrees": 119.6}
{"angle": "C5-N7-C8", "value_degrees": 117.2}
{"angle": "N7-C8-C9", "value_degrees": 113.5}
{"angle": "C8-C9-C10", "value_degrees": 114.2}
{"angle": "C9-C10-C11", "value_degrees": 113.6}

CN[C@@H]1CN[C@@H](NCC(=O)OC)SC1

{"bond": "C1-N2", "length_angstrom": 1.456}
{"bond": "N2-C3", "length_angstrom": 1.455}
{"bond": "C3-C4", "length_angstrom": 1.526}
{"bond": "C4-N5", "length_angstrom": 1.454}
{"bond": "N5-C6", "length_angstrom": 1.445}
{"bond": "C6-N7", "length_angstrom": 1.441}
{"bond": "N7-C8", "length_angstrom": 1.447}
{"bond": "C8-C9", "length_angstrom": 1.514}
{"bond": "C9=O10", "length_angstrom": 1.206}
{"bond": "C9-O11", "length_angstrom": 1.337}
{"bond": "O11-C12", "length_angstrom": 1.432}
{"bond": "C6-S13", "length_angstrom": 1.830}
{"bond": "S13-C14", "length_angstrom": 1.808}
{"bond": "C14-C3", "length_angstrom": 1.523}

{"angle": "C1-N2-C3", "value_degrees": 113.8}
{"angle": "N2-C3-C4", "value_degrees": 108.3}
{"angle": "N2-C3-C14", "value_degrees": 109.7}
{"angle": "C4-C3-C14", "value_degrees": 110.1}
{"angle": "C3-C4-N5", "value_degrees": 114.8}
{"angle": "C4-N5-C6", "value_degrees": 113.9}
{"angle": "N5-C6-N7", "value_degrees": 113.5}
{"angle": "N5-C6-S13", "value_degrees": 114.3}
{"angle": "N7-C6-S13", "value_degrees": 105.5}
{"angle": "C6-N7-C8", "value_degrees": 113.4}
{"angle": "N7-C8-C9", "value_degrees": 113.9}
{"angle": "C8-C9-O10", "value_degrees": 124.5}
{"angle": "C8-C9-O11", "value_degrees": 111.5}
{"angle": "O10-C9-O11", "value_degrees": 123.9}

FC(F)(F)[C@@H]1C=C1C1CCC1

{"bond": "F1-C2", "length_angstrom": 1.342}
{"bond": "C2-F3", "length_angstrom": 1.336}
{"bond": "C2-F4", "length_angstrom": 1.346}
{"bond": "C2-C5", "length_angstrom": 1.498}
{"bond": "C5-C6", "length_angstrom": 1.497}
{"bond": "C6=C7", "length_angstrom": 1.295}
{"bond": "C7-C8", "length_angstrom": 1.466}
{"bond": "C8-C9", "length_angstrom": 1.550}
{"bond": "C9-C10", "length_angstrom": 1.543}
{"bond": "C10-C11", "length_angstrom": 1.543}
{"bond": "C7-C5", "length_angstrom": 1.502}
{"bond": "C11-C8", "length_angstrom": 1.552}

{"angle": "F1-C2-F3", "value_degrees": 107.2}
{"angle": "F1-C2-F4", "value_degrees": 106.4}
{"angle": "F1-C2-C5", "value_degrees": 111.9}
{"angle": "F3-C2-F4", "value_degrees": 107.1}
{"angle": "F3-C2-C5", "value_degrees": 112.6}
{"angle": "F4-C2-C5", "value_degrees": 111.3}
{"angle": "C2-C5-C6", "value_degrees": 120.3}
{"angle": "C2-C5-C7", "value_degrees": 120.0}
{"angle": "C6-C5-C7", "value_degrees": 51.2}
{"angle": "C5-C6-C7", "value_degrees": 64.6}
{"angle": "C6-C7-C8", "value_degrees": 154.7}
{"angle": "C6-C7-C5", "value_degrees": 64.3}
{"angle": "C8-C7-C5", "value_degrees": 141.1}
{"angle": "C7-C8-C9", "value_degrees": 117.7}

CCO[C@@H]1C[C@@H]1OC(=O)c1cnc(OC2CC2)nn1

{"bond": "C1-C2", "length_angstrom": 1.507}
{"bond": "C2-O3", "length_angstrom": 1.425}
{"bond": "O3-C4", "length_angstrom": 1.382}
{"bond": "C4-C5", "length_angstrom": 1.497}
{"bond": "C5-C6", "length_angstrom": 1.499}
{"bond": "C6-O7", "length_angstrom": 1.411}
{"bond": "O7-C8", "length_angstrom": 1.333}
{"bond": "C8=O9", "length_angstrom": 1.206}
{"bond": "C8-C10", "length_angstrom": 1.491}
{"bond": "C10:C11", "length_angstrom": 1.402}
{"bond": "C11:N12", "length_angstrom": 1.315}
{"bond": "N12:C13", "length_angstrom": 1.341}
{"bond": "C13-O14", "length_angstrom": 1.328}
{"bond": "O14-C15", "length_angstrom": 1.416}
{"bond": "C15-C16", "length_angstrom": 1.484}
{"bond": "C16-C17", "length_angstrom": 1.514}
{"bond": "C13:N18", "length_angstrom": 1.333}
{"bond": "N18:N19", "length_angstrom": 1.329}
{"bond": "C6-C4", "length_angstrom": 1.501}
{"bond": "N19:C10", "length_angstrom": 1.324}
{"bond": "C17-C15", "length_angstrom": 1.488}

{"angle": "C1-C2-O3", "value_degrees": 107.8}
{"angle": "C2-O3-C4", "value_degrees": 112.3}
{"angle": "O3-C4-C5", "value_degrees": 115.4}
{"angle": "O3-C4-C6", "value_degrees": 118.2}
{"angle": "C5-C4-C6", "value_degrees": 60.0}
{"angle": "C4-C5-C6", "value_degrees": 60.1}
{"angle": "C5-C6-O7", "value_degrees": 117.8}
{"angle": "C5-C6-C4", "value_degrees": 59.9}
{"angle": "O7-C6-C4", "value_degrees": 114.3}
{"angle": "C6-O7-C8", "value_degrees": 115.0}
{"angle": "O7-C8-O9", "value_degrees": 125.2}
{"angle": "O7-C8-C10", "value_degrees": 112.5}
{"angle": "O9-C8-C10", "value_degrees": 122.3}
{"angle": "C8-C10-C11", "value_degrees": 119.1}